# Calculated electron affinities of radicals (gas phase, 298.15 K, machine-learned potential, ±0.019 eV)

{"radical": "[C]#CCC1COO1", "anion": "[C-]#CCC1COO1", "electron_affinity_ev": 3.333}